Computed conformers of O=C(/C=C/[C@H](O)CCl)c1ccc(F)cc1 (isolated molecules, atoms numbered as in the SMILES, hydrogens last, machine-learned potential, ±0.4 kJ/mol):

conformer: shape, relative energy (kJ/mol)
1: O1-C2-C3-C4 -11°; C3-C4-C5-O6 3°; C4-C5-O6-H19 -175°; C4-C5-C7-Cl8 -177°; O1-C2-C9-C10 -11°, 0.0
2: O1-C2-C3-C4 12°; C3-C4-C5-O6 -3°; C4-C5-O6-H19 -75°; C4-C5-C7-Cl8 67°; O1-C2-C9-C10 12°, 3.9
3: O1-C2-C3-C4 -147°; C3-C4-C5-O6 8°; C4-C5-O6-H19 -175°; C4-C5-C7-Cl8 -178°; O1-C2-C9-C10 -150°, 7.2
4: O1-C2-C3-C4 148°; C3-C4-C5-O6 -134°; C4-C5-O6-H19 -172°; C4-C5-C7-Cl8 178°; O1-C2-C9-C10 -26°, 7.4
5: O1-C2-C3-C4 149°; C3-C4-C5-O6 -1°; C4-C5-O6-H19 -177°; C4-C5-C7-Cl8 -177°; O1-C2-C9-C10 148°, 8.0